Calculated hydration of the carbonyl group with O by substituent (gas phase, 298.15 K, ±0.4 kcal/mol):

substituent	molecule	product	reaction enthalpy (kcal/mol)
chloromethyl	O=C(C[SiH3])CCl	OC(O)(C[SiH3])CCl	-7.0
H	O=CC[SiH3]	OC(O)C[SiH3]	-6.0
hydroxymethyl	O=C(CO)C[SiH3]	OCC(O)(O)C[SiH3]	-5.3
silyl	O=C([SiH3])C[SiH3]	OC(O)([SiH3])C[SiH3]	-4.5
carboxy	O=C(O)C(=O)C[SiH3]	O=C(O)C(O)(O)C[SiH3]	-4.4
vinyl	C=CC(=O)C[SiH3]	C=CC(O)(O)C[SiH3]	-2.4